Relaxed molecules, calculated positions (Å). Atoms in the order of the SMILES, hydrogens last

13
C4H5N3O
C -0.206 1.404 2.117
C -0.759 0.820 1.056
N -0.033 0.078 0.121
C -0.638 -0.483 -0.957
O -1.812 -0.415 -1.228
N 0.237 -1.198 -1.799
C 1.546 -1.328 -1.583
N 2.677 -1.395 -1.325
H -0.824 1.961 2.800
H 0.853 1.341 2.320
H -1.813 0.871 0.832
H 0.960 -0.035 0.252
H -0.190 -1.619 -2.606

SMILES: C=CNC(=O)NC#N


21
C9H8F2N2
N -2.507 0.216 2.106
C -2.210 -0.181 1.063
C -1.806 -0.642 -0.268
C -0.963 0.422 -0.998
C 0.374 0.670 -0.354
C 1.526 0.058 -0.839
C 2.738 0.290 -0.199
N 2.872 1.075 0.872
C 1.763 1.662 1.329
C 0.506 1.497 0.758
C -1.075 -1.971 -0.144
F -0.704 -2.377 -1.384
F -1.913 -2.905 0.355
H -2.712 -0.841 -0.844
H -1.543 1.343 -1.030
H -0.823 0.080 -2.022
H 1.486 -0.591 -1.703
H 3.644 -0.176 -0.564
H 1.885 2.297 2.197
H -0.349 2.002 1.184
H -0.187 -1.925 0.485

SMILES: N#C[C@@H](Cc1ccncc1)C(F)F